**Enthalpies of isomers of C19H28O4 (calculated, gas phase, 298.15 K, machine-learned potential, ±0.3 kcal/mol)**

{"isomer": "O[C@@H]([C@@H]1CCC[C@@H]2CCCC[C@@H]21)[C@@]1(Cc2ccco2)COCO1", "enthalpy_above_the_lowest_of_these_kcal_per_mol": 6.5}
{"isomer": "O[C@@H]([C@@H]1CCC[C@H]2CCCC[C@@H]21)[C@]1(Cc2ccco2)COCO1", "enthalpy_above_the_lowest_of_these_kcal_per_mol": 6.0}
{"isomer": "O[C@@H]([C@@H]1CCC[C@@H]2CCCC[C@H]21)[C@@]1(Cc2ccco2)COCO1", "enthalpy_above_the_lowest_of_these_kcal_per_mol": 4.3}
{"isomer": "O[C@@H]([C@@H]1CCC[C@@H]2CCCC[C@@H]21)[C@]1(Cc2ccco2)COCO1", "enthalpy_above_the_lowest_of_these_kcal_per_mol": 0.0}